Bond dissociation enthalpy by substituent (computed, isolated molecules, 298.15 K, ±0.03 eV)

| substituent | molecule | product | bond dissociation enthalpy (eV) |
| --- | --- | --- | --- |
| cyclobutyl | CP(C)CC(=O)OC(=O)CC1CCC1 | CP(C)C[C]=O + [O]C(=O)CC1CCC1 | 3.909 |
| methylthio | CSCC(=O)OC(=O)CP(C)C | CSCC([O])=O + CP(C)C[C]=O | 3.839 |
| cyano | CP(C)CC(=O)OC(=O)CC#N | CP(C)C[C]=O + N#CCC([O])=O | 4.013 |
| propynyl | CC#CCC(=O)OC(=O)CP(C)C | CC#CCC([O])=O + CP(C)C[C]=O | 3.876 |
| H | CC(=O)OC(=O)CP(C)C | CC([O])=O + CP(C)C[C]=O | 3.902 |
| silyl | CP(C)CC(=O)OC(=O)C[SiH3] | CP(C)C[C]=O + [O]C(=O)C[SiH3] | 3.857 |